Conformers, computed (isolated molecules, atoms numbered as in the SMILES, hydrogens last, ±0.4 kJ/mol)

**FC(F)/C=C\C=C/c1ccco1**

conformer: shape | ΔE (kJ/mol)
1: F1-C2-C4-C5 124°; C4-C5-C6-C7 -178°; C6-C7-C8-C9 180° | 0.0
2: F1-C2-C4-C5 129°; C4-C5-C6-C7 -167°; C6-C7-C8-C9 24° | 4.2
3: F1-C2-C4-C5 115°; C4-C5-C6-C7 58°; C6-C7-C8-C9 -177° | 13.8

**FC(F)/C=C\C=C\c1ccco1**

1: F1-C2-C4-C5 -122°; C4-C5-C6-C7 -179°; C6-C7-C8-C9 -180° | 0.0
2: F1-C2-C4-C5 -122°; C4-C5-C6-C7 -180°; C6-C7-C8-C9 0° | 5.9
3: F1-C2-C4-C5 -146°; C4-C5-C6-C7 -38°; C6-C7-C8-C9 178° | 8.1